**Bonds broken and formed, computed (isolated molecules, 298.15 K, bond dissociation enthalpies in kcal/mol, machine-learned potential, ±0.5 kcal/mol)**

CC#CCC(C)=O + CCl (chloromethane) → CC#CCC(=O)CC + Cl (hydrogen chloride): ΔH -7.6 kcal/mol
  broken: C-H in CC#CCC(C)=O 96.0, C-Cl in CCl (chloromethane) 83.6
  formed: C-C in CC#CCC(=O)CC 84.2, H-Cl in Cl (hydrogen chloride) 103.0

CSC(C)(C)CN + Cl (hydrogen chloride) → CSC(C)(C)Cl + CN (methylamine): ΔH 7.7 kcal/mol
  broken: C-C in CSC(C)(C)CN 76.2, Cl-H in Cl (hydrogen chloride) 103.0
  formed: C-Cl in CSC(C)(C)Cl 78.8, C-H in CN (methylamine) 92.7

C=Cc1cccc(OCNC(C)=O)c1 + Cl (hydrogen chloride) → CC(=O)NCOc1cccc(Cl)c1 + C=C (ethylene): ΔH 12.7 kcal/mol
  broken: C-C in C=Cc1cccc(OCNC(C)=O)c1 117.0, Cl-H in Cl (hydrogen chloride) 103.0
  formed: C-Cl in CC(=O)NCOc1cccc(Cl)c1 96.8, C-H in C=C (ethylene) 110.5